## Isomers of C7H14N2O, computed (isolated molecules, 298.15 K, from a machine-learned potential, ±0.5 kcal/mol)

isomer	enthalpy above the lowest of these (kcal/mol)
C[C@@H]1OCN[C@H]2CCN[C@H]21	0.0
CN(C)C[C@@H](C#N)CCO	6.2